# Computed electron affinities of radicals (gas phase, 298.15 K, ±0.5 kcal/mol)

radical	anion	electron affinity (kcal/mol)
[NH]Cc1ccc(CO)nc1	[NH-]Cc1ccc(CO)nc1	32.4
[NH]Cc1ccc(C=O)nc1	[NH-]Cc1ccc(C=O)nc1	36.2
NCc1ccc(C[O])nc1	NCc1ccc(C[O-])nc1	49.4